Tautomeric equilibria, calculated (gas phase, 298.15 K, ±0.3 to 0.7 kcal/mol):

tautomer A: tautomer B | ΔH (A to B) (kcal/mol) | ΔG (A to B) (kcal/mol)
- CC(O)=C1CCCC(N)O1: CC(=O)C1CCCC(N)O1 | -7.7 | -7.9
- C=C(O)C1CCCC(N)O1: CC(=O)C1CCCC(N)O1 | -10.7 | -11.2
- O=C(O)c1c[nH]cn1: O=C(O)c1cnc[nH]1 | -0.7 | -0.9
- OC(O)=C1C=NC=N1: O=C(O)c1cnc[nH]1 | -25.7 | -25.9
- O=C(O)C1C=NC=N1: O=C(O)c1cnc[nH]1 | -23.4 | -23.2
- CC(O)=NCN=C=O: CC(=O)NCN=C=O | -10.8 | -11.7
- C=C(O)NCN=C=O: CC(=O)NCN=C=O | -21.1 | -22.9
- C=Cc1ccn[nH]1: C=Cc1cc[nH]n1 | -0.6 | -0.4
- CC=C1C=CN=N1: C=Cc1cc[nH]n1 | -20.7 | -20.5
- C#CCOC(O)=COS(C)(=O)=O: C#CCOC(=O)COS(C)(=O)=O | -24.6 | -24.6
- CCc1cc(C2CC2)[nH]n1: CCc1cc(C2CC2)n[nH]1 | -0.3 | -0.2
- OC(Br)=C1CO1: O=C(Br)C1CO1 | -30.4 | -29.9
- CN(C)CC(C(O)=NCC(F)(F)F)C(C)(C)C: CN(C)CC(C(=O)NCC(F)(F)F)C(C)(C)C | -11.3 | -11.2
- CN(C)CC(=C(O)NCC(F)(F)F)C(C)(C)C: CN(C)CC(C(=O)NCC(F)(F)F)C(C)(C)C | -24.9 | -25.4